Calculated enthalpies of isomers of C15H21NO2S (gas phase, 298.15 K, ±0.3 kcal/mol)

{"isomer": "c1cc(CO[C@]23CCC[C@H]2[C@H]2NCC[C@@H]2CS3)co1", "relative_enthalpy_kcal_per_mol": 0.0}
{"isomer": "c1cc(CO[C@]23CCC[C@H]2[C@@H]2NCC[C@@H]2CS3)co1", "relative_enthalpy_kcal_per_mol": 0.7}
{"isomer": "c1cc(CO[C@]23CCC[C@H]2[C@@H]2NCC[C@H]2CS3)co1", "relative_enthalpy_kcal_per_mol": 1.3}
{"isomer": "c1cc(CO[C@]23CCC[C@H]2[C@H]2NCC[C@H]2CS3)co1", "relative_enthalpy_kcal_per_mol": 2.4}